# Bond dissociation enthalpy by substituent (computed, gas phase, 298.15 K, machine-learned potential, ±0.6 kcal/mol)

substituent	molecule	product	bond dissociation enthalpy (kcal/mol)
dimethylamino	CC(=O)NC(O)C(=O)OCN(C)C	CC(=O)N[CH]O + CN(C)CO[C]=O	83.6
acetoxy	CC(=O)NC(O)C(=O)OCOC(C)=O	CC(=O)N[CH]O + CC(=O)OCO[C]=O	83.9
chloro	CC(=O)NC(O)C(=O)OCCl	CC(=O)N[CH]O + O=[C]OCCl	83.9
methoxy	COCOC(=O)C(O)NC(C)=O	COCO[C]=O + CC(=O)N[CH]O	83.9
tert-butyl	CC(=O)NC(O)C(=O)OCC(C)(C)C	CC(=O)N[CH]O + CC(C)(C)CO[C]=O	84.2
fluoro	CC(=O)NC(O)C(=O)OCF	CC(=O)N[CH]O + O=[C]OCF	84.2
amino	CC(=O)NC(O)C(=O)OCN	CC(=O)N[CH]O + NCO[C]=O	84.2
phenyl	CC(=O)NC(O)C(=O)OCc1ccccc1	CC(=O)N[CH]O + O=[C]OCc1ccccc1	84.6
mercapto	CC(=O)NC(O)C(=O)OCS	CC(=O)N[CH]O + O=[C]OCS	84.9
cyclopropyl	CC(=O)NC(O)C(=O)OCC1CC1	CC(=O)N[CH]O + O=[C]OCC1CC1	84.9
isopropyl	CC(=O)NC(O)C(=O)OCC(C)C	CC(=O)N[CH]O + CC(C)CO[C]=O	84.9
methyl	CCOC(=O)C(O)NC(C)=O	CCO[C]=O + CC(=O)N[CH]O	85.1
ethyl	CCCOC(=O)C(O)NC(C)=O	CCCO[C]=O + CC(=O)N[CH]O	85.1
ethynyl	C#CCOC(=O)C(O)NC(C)=O	C#CCO[C]=O + CC(=O)N[CH]O	85.2
hydroxy	CC(=O)NC(O)C(=O)OCO	CC(=O)N[CH]O + O=[C]OCO	85.2
aminomethyl	CC(=O)NC(O)C(=O)OCCN	CC(=O)N[CH]O + NCCO[C]=O	85.3
acetyl	CC(=O)COC(=O)C(O)NC(C)=O	CC(=O)CO[C]=O + CC(=O)N[CH]O	85.3
H	COC(=O)C(O)NC(C)=O	CO[C]=O + CC(=O)N[CH]O	85.3
benzyl	CC(=O)NC(O)C(=O)OCCc1ccccc1	CC(=O)N[CH]O + O=[C]OCCc1ccccc1	85.5
acetamido	CC(=O)NCOC(=O)C(O)NC(C)=O	CC(=O)NCO[C]=O + CC(=O)N[CH]O	85.5
vinyl	C=CCOC(=O)C(O)NC(C)=O	C=CCO[C]=O + CC(=O)N[CH]O	85.5
bromo	CC(=O)NC(O)C(=O)OCBr	CC(=O)N[CH]O + O=[C]OCBr	85.7
methoxycarbonyl	COC(=O)COC(=O)C(O)NC(C)=O	COC(=O)CO[C]=O + CC(=O)N[CH]O	85.7
trifluoromethyl	CC(=O)NC(O)C(=O)OCC(F)(F)F	CC(=O)N[CH]O + O=[C]OCC(F)(F)F	85.8
formyl	CC(=O)NC(O)C(=O)OCC=O	CC(=O)N[CH]O + O=[C]OCC=O	86.1
cyano	CC(=O)NC(O)C(=O)OCC#N	CC(=O)N[CH]O + N#CCO[C]=O	86.4
carboxy	CC(=O)NC(O)C(=O)OCC(=O)O	CC(=O)N[CH]O + O=[C]OCC(=O)O	86.6
hydroxymethyl	CC(=O)NC(O)C(=O)OCCO	CC(=O)N[CH]O + O=[C]OCCO	87.0
nitro	CC(=O)NC(O)C(=O)OC[N+](=O)[O-]	CC(=O)N[CH]O + O=[C]OC[N+](=O)[O-]	87.8
carbamoyl	CC(=O)NC(O)C(=O)OCC(N)=O	CC(=O)N[CH]O + NC(=O)CO[C]=O	88.1
methylsulfonyl	CC(=O)NC(O)C(=O)OCS(C)(=O)=O	CC(=O)N[CH]O + CS(=O)(=O)CO[C]=O	88.7

substituent	molecule	product	bond dissociation enthalpy (kcal/mol)
aminomethyl	CCc1ccc2nc(CN)[nH]c2c1	CCc1c[c]c2nc(CN)[nH]c2c1 + [H]	114.1
dimethylamino	CCc1ccc2nc(N(C)C)[nH]c2c1	CCc1c[c]c2nc(N(C)C)[nH]c2c1 + [H]	114.2
tert-butyl	CCc1ccc2nc(C(C)(C)C)[nH]c2c1	CCc1c[c]c2nc(C(C)(C)C)[nH]c2c1 + [H]	114.2
cyclopropyl	CCc1ccc2nc(C3CC3)[nH]c2c1	CCc1c[c]c2nc(C3CC3)[nH]c2c1 + [H]	114.2
isopropyl	CCc1ccc2nc(C(C)C)[nH]c2c1	CCc1c[c]c2nc(C(C)C)[nH]c2c1 + [H]	114.2
ethyl	CCc1ccc2nc(CC)[nH]c2c1	CCc1c[c]c2nc(CC)[nH]c2c1 + [H]	114.2
benzyl	CCc1ccc2nc(Cc3ccccc3)[nH]c2c1	CCc1c[c]c2nc(Cc3ccccc3)[nH]c2c1 + [H]	114.2
acetamido	CCc1ccc2nc(NC(C)=O)[nH]c2c1	CCc1c[c]c2nc(NC(C)=O)[nH]c2c1 + [H]	114.2
methyl	CCc1ccc2nc(C)[nH]c2c1	CCc1c[c]c2nc(C)[nH]c2c1 + [H]	114.2
amino	CCc1ccc2nc(N)[nH]c2c1	CCc1c[c]c2nc(N)[nH]c2c1 + [H]	114.2
methoxy	CCc1ccc2nc(OC)[nH]c2c1	CCc1c[c]c2nc(OC)[nH]c2c1 + [H]	114.3
hydroxymethyl	CCc1ccc2nc(CO)[nH]c2c1	CCc1c[c]c2nc(CO)[nH]c2c1 + [H]	114.3
H	CCc1ccc2nc[nH]c2c1	CCc1c[c]c2nc[nH]c2c1 + [H]	114.3
methylthio	CCc1ccc2nc(SC)[nH]c2c1	CCc1c[c]c2nc(SC)[nH]c2c1 + [H]	114.3
phenyl	CCc1ccc2nc(-c3ccccc3)[nH]c2c1	CCc1c[c]c2nc(-c3ccccc3)[nH]c2c1 + [H]	114.3
hydroxy	CCc1ccc2nc(O)[nH]c2c1	CCc1c[c]c2nc(O)[nH]c2c1 + [H]	114.3
vinyl	C=Cc1nc2ccc(CC)cc2[nH]1	C=Cc1nc2[c]cc(CC)cc2[nH]1 + [H]	114.4
carbamoyl	CCc1ccc2nc(C(N)=O)[nH]c2c1	CCc1c[c]c2nc(C(N)=O)[nH]c2c1 + [H]	114.4
acetoxy	CCc1ccc2nc(OC(C)=O)[nH]c2c1	CCc1c[c]c2nc(OC(C)=O)[nH]c2c1 + [H]	114.4
mercapto	CCc1ccc2nc(S)[nH]c2c1	CCc1c[c]c2nc(S)[nH]c2c1 + [H]	114.4
acetyl	CCc1ccc2nc(C(C)=O)[nH]c2c1	CCc1c[c]c2nc(C(C)=O)[nH]c2c1 + [H]	114.5
ethynyl	C#Cc1nc2ccc(CC)cc2[nH]1	C#Cc1nc2[c]cc(CC)cc2[nH]1 + [H]	114.5
methoxycarbonyl	CCc1ccc2nc(C(=O)OC)[nH]c2c1	CCc1c[c]c2nc(C(=O)OC)[nH]c2c1 + [H]	114.6
fluoro	CCc1ccc2nc(F)[nH]c2c1	CCc1c[c]c2nc(F)[nH]c2c1 + [H]	114.6
chloro	CCc1ccc2nc(Cl)[nH]c2c1	CCc1c[c]c2nc(Cl)[nH]c2c1 + [H]	114.6
formyl	CCc1ccc2nc(C=O)[nH]c2c1	CCc1c[c]c2nc(C=O)[nH]c2c1 + [H]	114.7
bromo	CCc1ccc2nc(Br)[nH]c2c1	CCc1c[c]c2nc(Br)[nH]c2c1 + [H]	114.7
carboxy	CCc1ccc2nc(C(=O)O)[nH]c2c1	CCc1c[c]c2nc(C(=O)O)[nH]c2c1 + [H]	114.7
methylsulfonyl	CCc1ccc2nc(S(C)(=O)=O)[nH]c2c1	CCc1c[c]c2nc(S(C)(=O)=O)[nH]c2c1 + [H]	114.7
trifluoromethyl	CCc1ccc2nc(C(F)(F)F)[nH]c2c1	CCc1c[c]c2nc(C(F)(F)F)[nH]c2c1 + [H]	114.8
cyano	CCc1ccc2nc(C#N)[nH]c2c1	CCc1c[c]c2nc(C#N)[nH]c2c1 + [H]	114.9
nitro	CCc1ccc2nc([N+](=O)[O-])[nH]c2c1	CCc1c[c]c2nc([N+](=O)[O-])[nH]c2c1 + [H]	115.1

substituent	molecule	product	bond dissociation enthalpy (kcal/mol)
dimethylamino	CN(C)COC(=O)c1cccc(Br)c1	CN(C)CO[C]=O + Brc1c[c]ccc1	105.6
amino	NCOC(=O)c1cccc(Br)c1	NCO[C]=O + Brc1c[c]ccc1	106.0
methoxy	COCOC(=O)c1cccc(Br)c1	COCO[C]=O + Brc1c[c]ccc1	106.1
cyclopropyl	O=C(OCC1CC1)c1cccc(Br)c1	O=[C]OCC1CC1 + Brc1c[c]ccc1	106.9
aminomethyl	NCCOC(=O)c1cccc(Br)c1	NCCO[C]=O + Brc1c[c]ccc1	107.0
methyl	CCOC(=O)c1cccc(Br)c1	CCO[C]=O + Brc1c[c]ccc1	107.1
fluoro	O=C(OCF)c1cccc(Br)c1	O=[C]OCF + Brc1c[c]ccc1	107.1
isopropyl	CC(C)COC(=O)c1cccc(Br)c1	CC(C)CO[C]=O + Brc1c[c]ccc1	107.1
phenyl	O=C(OCc1ccccc1)c1cccc(Br)c1	O=[C]OCc1ccccc1 + Brc1c[c]ccc1	107.1
ethyl	CCCOC(=O)c1cccc(Br)c1	CCCO[C]=O + Brc1c[c]ccc1	107.1
vinyl	C=CCOC(=O)c1cccc(Br)c1	C=CCO[C]=O + Brc1c[c]ccc1	107.2
carbamoyl	NC(=O)COC(=O)c1cccc(Br)c1	NC(=O)CO[C]=O + Brc1c[c]ccc1	107.2
methylthio	CSCOC(=O)c1cccc(Br)c1	CSCO[C]=O + Brc1c[c]ccc1	107.2
tert-butyl	CC(C)(C)COC(=O)c1cccc(Br)c1	CC(C)(C)CO[C]=O + Brc1c[c]ccc1	107.3
H	COC(=O)c1cccc(Br)c1	CO[C]=O + Brc1c[c]ccc1	107.4
hydroxymethyl	O=C(OCCO)c1cccc(Br)c1	O=[C]OCCO + Brc1c[c]ccc1	107.4
acetoxy	CC(=O)OCOC(=O)c1cccc(Br)c1	CC(=O)OCO[C]=O + Brc1c[c]ccc1	107.5
benzyl	O=C(OCCc1ccccc1)c1cccc(Br)c1	O=[C]OCCc1ccccc1 + Brc1c[c]ccc1	107.6
ethynyl	C#CCOC(=O)c1cccc(Br)c1	C#CCO[C]=O + Brc1c[c]ccc1	107.8
chloro	O=C(OCCl)c1cccc(Br)c1	O=[C]OCCl + Brc1c[c]ccc1	107.9
mercapto	O=C(OCS)c1cccc(Br)c1	O=[C]OCS + Brc1c[c]ccc1	107.9
acetamido	CC(=O)NCOC(=O)c1cccc(Br)c1	CC(=O)NCO[C]=O + Brc1c[c]ccc1	108.0
bromo	O=C(OCBr)c1cccc(Br)c1	O=[C]OCBr + Brc1c[c]ccc1	108.1
hydroxy	O=C(OCO)c1cccc(Br)c1	O=[C]OCO + Brc1c[c]ccc1	108.1
methoxycarbonyl	COC(=O)COC(=O)c1cccc(Br)c1	COC(=O)CO[C]=O + Brc1c[c]ccc1	108.6
acetyl	CC(=O)COC(=O)c1cccc(Br)c1	CC(=O)CO[C]=O + Brc1c[c]ccc1	108.6
methylsulfonyl	CS(=O)(=O)COC(=O)c1cccc(Br)c1	CS(=O)(=O)CO[C]=O + Brc1c[c]ccc1	108.7
formyl	O=CCOC(=O)c1cccc(Br)c1	O=[C]OCC=O + Brc1c[c]ccc1	108.7
trifluoromethyl	O=C(OCC(F)(F)F)c1cccc(Br)c1	O=[C]OCC(F)(F)F + Brc1c[c]ccc1	108.7
carboxy	O=C(O)COC(=O)c1cccc(Br)c1	O=[C]OCC(=O)O + Brc1c[c]ccc1	108.7
cyano	N#CCOC(=O)c1cccc(Br)c1	N#CCO[C]=O + Brc1c[c]ccc1	109.1
nitro	O=C(OC[N+](=O)[O-])c1cccc(Br)c1	O=[C]OC[N+](=O)[O-] + Brc1c[c]ccc1	110.4